Bonds broken and formed (calculated, isolated molecules, 298.15 K, bond dissociation enthalpies in kJ/mol, ±2 kJ/mol):

FCC#CCC(F)(F)F + hydrogen, [H][H] -> FCC#CCC(F)F + hydrogen fluoride, F; broken C-F in FCC#CCC(F)(F)F 534.4, H-H in hydrogen, [H][H] 435.4; formed C-H in FCC#CCC(F)F 429.5, F-H in hydrogen fluoride, F 570.3; ΔH 969.8 - 999.8 = -30.0 kJ/mol

N#CCC#CCC(N)=O + hydrogen fluoride, F -> NC(=O)CF + cyanomethylacetylene, C#CCC#N; broken C-C in N#CCC#CCC(N)=O 515.8, F-H in hydrogen fluoride, F 570.3; formed C-F in NC(=O)CF 455.2, C-H in cyanomethylacetylene, C#CCC#N 561.6; ΔH 1086.1 - 1016.8 = 69.3 kJ/mol

N#CCC#CCF + hydrogen peroxide, OO -> N#CCO + OC#CCF; broken C-C in N#CCC#CCF 478.0, O-O in hydrogen peroxide, OO 209.5; formed C-O in N#CCO 348.4, C-O in OC#CCF 514.8; ΔH 687.5 - 863.2 = -175.7 kJ/mol

N#CCC#CCO + hydrogen bromide, Br -> OCC#CCBr + hydrogen cyanide, C#N; broken C-C in N#CCC#CCO 440.6, Br-H in hydrogen bromide, Br 364.7; formed C-Br in OCC#CCBr 238.0, C-H in hydrogen cyanide, C#N 528.3; ΔH 805.3 - 766.3 = 39.0 kJ/mol